Molecules relaxed and distorted, computed positions (Å). Atoms in the order of the SMILES, hydrogens last

c1cc([C@@H]2CO2)n[nH]1

0.347 eV higher:
atom x y z
C1 0.703 -0.595 -1.990
C2 0.959 -0.315 -0.669
C3 -0.319 -0.219 -0.077
C4 -0.555 0.102 1.296
C5 0.064 1.109 2.075
O6 0.334 -0.276 2.294
N7 -1.289 -0.428 -0.961
N8 -0.642 -0.648 -2.117
H9 1.357 -0.764 -2.826
H10 1.915 -0.220 -0.188
H11 -1.676 -0.149 1.607
H12 -0.429 1.615 2.895
H13 0.855 1.656 1.578
H14 -1.174 -0.843 -2.944

Relaxed:
atom x y z
C1 0.703 -0.595 -1.990
C2 0.959 -0.315 -0.669
C3 -0.319 -0.219 -0.077
C4 -0.656 0.080 1.325
C5 0.064 1.109 2.075
O6 0.334 -0.276 2.294
N7 -1.289 -0.428 -0.961
N8 -0.642 -0.648 -2.117
H9 1.357 -0.764 -2.826
H10 1.915 -0.220 -0.188
H11 -1.676 -0.149 1.607
H12 -0.429 1.615 2.895
H13 0.855 1.656 1.578
H14 -1.174 -0.843 -2.944

C=CO[C@@H](/C=C\CCO)CO

1.229 eV higher:
atom x y z
C1 0.361 -2.233 -1.702
C2 0.823 -0.949 -1.895
O3 0.267 0.170 -1.335
C4 -1.133 0.033 -0.897
C5 -1.268 -0.465 0.493
C6 -0.392 -0.745 1.487
C7 1.057 -0.460 1.448
C8 1.582 0.933 1.752
O9 1.226 1.884 0.728
C10 -1.734 1.405 -1.035
O11 -1.521 2.355 0.110
H12 -0.577 -2.509 -1.246
H13 0.936 -3.011 -2.166
H14 1.766 -0.718 -2.338
H15 -1.677 -0.581 -1.531
H16 -2.319 -0.754 0.831
H17 -0.736 -1.103 2.474
H18 1.581 -0.843 0.503
H19 1.598 -1.070 2.286
H20 1.068 1.336 2.647
H21 2.698 0.958 1.817
H22 1.292 1.362 -0.172
H23 -2.760 1.319 -1.043
H24 -1.430 1.748 -1.916
H25 -0.578 2.364 0.350

Relaxed:
atom x y z
C1 0.351 -2.254 -1.725
C2 0.808 -1.006 -1.812
O3 0.237 0.126 -1.321
C4 -1.112 0.022 -0.845
C5 -1.259 -0.501 0.551
C6 -0.356 -0.702 1.514
C7 1.133 -0.498 1.492
C8 1.563 0.945 1.737
O9 1.193 1.824 0.683
C10 -1.760 1.405 -0.977
O11 -1.513 2.288 0.083
H12 -0.554 -2.519 -1.203
H13 0.925 -3.039 -2.189
H14 1.738 -0.768 -2.311
H15 -1.641 -0.641 -1.538
H16 -2.298 -0.674 0.810
H17 -0.757 -1.034 2.466
H18 1.569 -0.845 0.556
H19 1.579 -1.105 2.282
H20 1.095 1.335 2.640
H21 2.647 0.977 1.876
H22 1.274 1.336 -0.145
H23 -2.840 1.262 -1.015
H24 -1.441 1.818 -1.939
H25 -0.577 2.245 0.331